Conformers (computed, isolated molecules, atoms numbered as in the SMILES, hydrogens last, from a machine-learned potential, ±0.4 kJ/mol):

C1CC[C@@H]2CCCNC[C@@H](/N=N/c3nnns3)[C@@H]2CC1

conformer: shape | relative energy (kJ/mol)
1: C9-C10-N11-N12 -111°; N11-N12-C13-N14 180° | 0.0
2: C9-C10-N11-N12 79°; N11-N12-C13-N14 179° | 4.0
3: C9-C10-N11-N12 -125°; N11-N12-C13-N14 180° | 4.9
4: C9-C10-N11-N12 -123°; N11-N12-C13-N14 180° | 5.9
5: C9-C10-N11-N12 -96°; N11-N12-C13-N14 -53° | 12.0

C1CC[C@@H]2CCCNC[C@@H](/N=N/c3nnns3)[C@H]2CC1

1: C9-C10-N11-N12 -113°; N11-N12-C13-N14 -180° | 0.0
2: C9-C10-N11-N12 11°; N11-N12-C13-N14 179° | 1.8
3: C9-C10-N11-N12 -105°; N11-N12-C13-N14 -51° | 14.5
4: C9-C10-N11-N12 -110°; N11-N12-C13-N14 52° | 14.6
5: C9-C10-N11-N12 -121°; N11-N12-C13-N14 -178° | 18.2

CC#C[C@@H]1N[C@H]1Cl

1: differs in other angles | 0.0
2: differs in other angles | 2.8

C#Cc1cc(N)cc(C=C)c1

1: C4-C5-N6-H14 156°; C7-C8-C9-C10 1° | 0.0
2: C4-C5-N6-H14 -26°; C7-C8-C9-C10 -174° | 0.1

CC(=O)OCNC(=O)[C@@H](N)C(C)C

1: C1-C2-O4-C5 -179°; C2-O4-C5-N6 70°; O4-C5-N6-C7 93°; C5-N6-C7-O8 3°; N6-C7-C9-N10 12° | 0.0
2: C1-C2-O4-C5 -178°; C2-O4-C5-N6 70°; O4-C5-N6-C7 86°; C5-N6-C7-O8 10°; N6-C7-C9-N10 -13° | 0.2
3: C1-C2-O4-C5 178°; C2-O4-C5-N6 -178°; O4-C5-N6-C7 83°; C5-N6-C7-O8 9°; N6-C7-C9-N10 -12° | 9.3
4: C1-C2-O4-C5 -180°; C2-O4-C5-N6 67°; O4-C5-N6-C7 88°; C5-N6-C7-O8 10°; N6-C7-C9-N10 -4° | 10.4
5: C1-C2-O4-C5 179°; C2-O4-C5-N6 -178°; O4-C5-N6-C7 85°; C5-N6-C7-O8 6°; N6-C7-C9-N10 38° | 18.2

Cn1cnc(NC(=O)Nc2ccccc2)n1

1: N4-C5-N6-C7 0°; C5-N6-C7-O8 180°; N6-C7-N9-C10 -180°; C7-N9-C10-C11 0°; hydrogen bond N9-H···N4 1.91 Å | 0.0
2: N4-C5-N6-C7 -3°; C5-N6-C7-O8 -178°; N6-C7-N9-C10 -178°; C7-N9-C10-C11 -8°; hydrogen bond N9-H···N4 1.92 Å | 0.2
3: N4-C5-N6-C7 -178°; C5-N6-C7-O8 179°; N6-C7-N9-C10 -180°; C7-N9-C10-C11 180°; hydrogen bond N9-H···N16 1.92 Å | 1.2